Bond strengths of Sc1cccc2cc(Cc3ccccc3)[nH]c12 (computed, gas phase, 298.15 K, from a machine-learned potential, ±0.6 kcal/mol)

bond  radicals formed                                         bond dissociation enthalpy (kcal/mol)
C-H   Sc1cccc2[c]c(Cc3ccccc3)[nH]c12 + hydrogen atom, [H]     119.7
C-H   Sc1[c]ccc2cc(Cc3ccccc3)[nH]c12 + hydrogen atom, [H]     113.9
C-H   Sc1cc[c]c2cc(Cc3ccccc3)[nH]c12 + hydrogen atom, [H]     113.1
C-H   Sc1c[c]cc2cc(Cc3ccccc3)[nH]c12 + hydrogen atom, [H]     113.0
C-H   Sc1cccc2cc(Cc3cc[c]cc3)[nH]c12 + hydrogen atom, [H]     112.9
C-H   Sc1cccc2cc(Cc3[c]cccc3)[nH]c12 + hydrogen atom, [H]     112.6
C-H   Sc1cccc2cc(Cc3c[c]ccc3)[nH]c12 + hydrogen atom, [H]     112.6
C-C   Sc1cccc2c[c][nH]c12 + benzyl radical, [CH2]c1ccccc1     99.5
N-H   Sc1cccc2c1[N]C(Cc1ccccc1)=C2 + hydrogen atom, [H]       92.2
C-S   sulfanyl radical, [SH] + [c]1cccc2cc(Cc3ccccc3)[nH]c12  90.3
C-C   [CH2]c1cc2cccc(S)c2[nH]1 + phenyl radical, [c]1ccccc1   88.4
C-H   Sc1cccc2cc([CH]c3ccccc3)[nH]c12 + hydrogen atom, [H]    80.1
S-H   [S]c1cccc2cc(Cc3ccccc3)[nH]c12 + hydrogen atom, [H]     76.2